Enthalpies of isomers of C11H12O, computed (isolated molecules, 298.15 K, machine-learned potential, ±0.2 kcal/mol)

isomer: relative enthalpy (kcal/mol)
- C/C=C/C=C\C=C/c1ccco1: 3.5
- C/C=C/C=C/C=C\c1ccco1: 1.7
- C/C=C/C=C\C=C\c1ccco1: 1.3
- C/C=C/C=C/C=C/c1ccco1: 0.0